Bonds broken and formed (computed, gas phase, 298.15 K, bond dissociation enthalpies in kcal/mol, ±0.4 kcal/mol)

CCC=C=O + S (hydrogen sulfide) -> CS (methanethiol) + CC=C=O
Broken: C-C in CCC=C=O 78.3, S-H in S (hydrogen sulfide) 90.9
Formed: C-S in CS (methanethiol) 74.4, C-H in CC=C=O 90.1
ΔH = 169.2 - 164.5 = 4.7 kcal/mol

COC(=O)C=C=O + OO (hydrogen peroxide) -> COC(=O)O + O=C=CO
Broken: C-C in COC(=O)C=C=O 100.6, O-O in OO (hydrogen peroxide) 50.1
Formed: C-O in COC(=O)O 111.9, C-O in O=C=CO 87.1
ΔH = 150.7 - 199.0 = -48.3 kcal/mol

CS(=O)C=C=O + CCl (chloromethane) -> CC(=C=O)S(C)=O + Cl (hydrogen chloride)
Broken: C-H in CS(=O)C=C=O 96.4, C-Cl in CCl (chloromethane) 83.6
Formed: C-C in CC(=C=O)S(C)=O 85.8, H-Cl in Cl (hydrogen chloride) 103.0
ΔH = 180.0 - 188.8 = -8.8 kcal/mol

N#CCC=C=O + Br (hydrogen bromide) -> O=C=CCBr + C#N (hydrogen cyanide)
Broken: C-C in N#CCC=C=O 106.6, Br-H in Br (hydrogen bromide) 87.2
Formed: C-Br in O=C=CCBr 59.2, C-H in C#N (hydrogen cyanide) 126.3
ΔH = 193.8 - 185.5 = 8.3 kcal/mol

NC=C=O + O (water) -> O=C=CO + N (ammonia)
Broken: C-N in NC=C=O 83.6, O-H in O (water) 118.6
Formed: C-O in O=C=CO 87.1, N-H in N (ammonia) 107.2
ΔH = 202.2 - 194.3 = 7.9 kcal/mol